Conformers of C=CCC[C@@H](CC)CCN, calculated (isolated molecules, atoms numbered as in the SMILES, hydrogens last, machine-learned potential, ±0.1 kcal/mol)

| conformer | shape | ΔE (kcal/mol) |
| --- | --- | --- |
| 1 | C1-C2-C3-C4 -122°; C2-C3-C4-C5 59°; C3-C4-C5-C6 59°; C4-C5-C6-C7 -177°; C4-C5-C8-C9 57° | 0.00 |
| 2 | C1-C2-C3-C4 -118°; C2-C3-C4-C5 68°; C3-C4-C5-C6 101°; C4-C5-C6-C7 -60°; C4-C5-C8-C9 68° | 0.02 |
| 3 | C1-C2-C3-C4 -117°; C2-C3-C4-C5 68°; C3-C4-C5-C6 100°; C4-C5-C6-C7 -59°; C4-C5-C8-C9 68° | 0.09 |
| 4 | C1-C2-C3-C4 118°; C2-C3-C4-C5 -180°; C3-C4-C5-C6 -60°; C4-C5-C6-C7 -54°; C4-C5-C8-C9 166° | 0.31 |
| 5 | C1-C2-C3-C4 118°; C2-C3-C4-C5 178°; C3-C4-C5-C6 -67°; C4-C5-C6-C7 -167°; C4-C5-C8-C9 53° | 0.32 |